# Computed electron affinities of radicals (gas phase, 298.15 K, ±2 kJ/mol)

radical: anion; electron affinity (kJ/mol)
[C]#CCC1C=CCCC1[SiH3]: [C-]#CCC1C=CCCC1[SiH3]; 294.6